**Calculated bond dissociation enthalpy by substituent (isolated molecules, 298.15 K, ±1.9 kJ/mol)**

substituent	molecule	product	bond dissociation enthalpy (kJ/mol)
chloro	CC(C)(C)CCCl	CC(C)(C)[CH]CCl + [H]	411.6
ethyl	CCCCC(C)(C)C	CCC[CH]C(C)(C)C + [H]	415.5
mercapto	CC(C)(C)CCS	CC(C)(C)[CH]CS + [H]	411.4
allyl	C=CCCCC(C)(C)C	C=CCC[CH]C(C)(C)C + [H]	415.5
acetoxy	CC(=O)OCCC(C)(C)C	CC(=O)OC[CH]C(C)(C)C + [H]	415.4
methylsulfinyl	CS(=O)CCC(C)(C)C	CS(=O)C[CH]C(C)(C)C + [H]	409.0
H	CCC(C)(C)C	C[CH]C(C)(C)C + [H]	414.8
aminomethyl	CC(C)(C)CCCN	CC(C)(C)[CH]CCN + [H]	414.5

substituent	molecule	product	bond dissociation enthalpy (kJ/mol)
dimethylamino	COCNCN(C)C	CO[CH]NCN(C)C + [H]	396.1
methyl	CCNCOC	CCN[CH]OC + [H]	394.1
vinyl	C=CCNCOC	C=CCN[CH]OC + [H]	395.2
acetyl	COCNCC(C)=O	CO[CH]NCC(C)=O + [H]	391.0
nitro	COCNC[N+](=O)[O-]	CO[CH]NC[N+](=O)[O-] + [H]	399.5
amino	COCNCN	CO[CH]NCN + [H]	398.0
formyl	COCNCC=O	CO[CH]NCC=O + [H]	393.9
carboxy	COCNCC(=O)O	CO[CH]NCC(=O)O + [H]	394.2

substituent	molecule	product	bond dissociation enthalpy (kJ/mol)
hydroxy	O=C(CO)Cc1ccco1	O=[C]CO + [CH2]c1ccco1	296.0
dimethylphosphino	CP(C)CC(=O)Cc1ccco1	CP(C)C[C]=O + [CH2]c1ccco1	285.6
phenoxy	O=C(COc1ccccc1)Cc1ccco1	O=[C]COc1ccccc1 + [CH2]c1ccco1	290.0
trifluoromethyl	O=C(Cc1ccco1)CC(F)(F)F	O=[C]CC(F)(F)F + [CH2]c1ccco1	288.6
H	CC(=O)Cc1ccco1	C[C]=O + [CH2]c1ccco1	283.5
methyl	CCC(=O)Cc1ccco1	CC[C]=O + [CH2]c1ccco1	284.5